Computed forces (±0.2 kcal/mol/Å), one bond to hydrogen stretched or pressed. Atoms in the order of the SMILES, hydrogens last

molecule           bond     relaxed length (Å)  length (Å)  force on H, away from its neighbour (kcal/mol/Å)  energy above the relaxed shape (kcal/mol)
C=C(C)CSSCCC(=O)O  O11–H23  0.966               1.158       -117.1                                            14.0